Bonds broken and formed, calculated (gas phase, 298.15 K, bond dissociation enthalpies in kJ/mol, ±2 kJ/mol)

CC(=O)ON1CCC(CO)CC1 + ClCl (chlorine) → CC(=O)OCl + OCC1CCN(Cl)CC1; broken O-N in CC(=O)ON1CCC(CO)CC1 231.6, Cl-Cl in ClCl (chlorine) 242.0; formed O-Cl in CC(=O)OCl 196.7, N-Cl in OCC1CCN(Cl)CC1 243.6; ΔH 473.6 - 440.3 = 33.3 kJ/mol